# Conformers, calculated (isolated molecules, atoms numbered as in the SMILES, hydrogens last, machine-learned potential, ±0.1 kcal/mol)

## COC(=O)C[C@@H](Br)O[C@@H]1CCC[C@@H](C(F)(F)C(C)C)C1

conformer: shape | ΔE (kcal/mol)
- 1: C1-O2-C3-O4 -1°; O2-C3-C5-C6 161°; C3-C5-C6-Br7 171°; C5-C6-O8-C9 139°; C6-O8-C9-C10 -166°; O8 on C9 axial; C14 on C13 equatorial | 0.00
- 2: C1-O2-C3-O4 0°; O2-C3-C5-C6 -143°; C3-C5-C6-Br7 67°; C5-C6-O8-C9 167°; C6-O8-C9-C10 -92°; O8 on C9 equatorial; C14 on C13 axial | 2.23
- 3: C1-O2-C3-O4 -2°; O2-C3-C5-C6 -61°; C3-C5-C6-Br7 176°; C5-C6-O8-C9 -39°; C6-O8-C9-C10 -77°; O8 on C9 axial; C14 on C13 equatorial | 3.38
- 4: C1-O2-C3-O4 -2°; O2-C3-C5-C6 -48°; C3-C5-C6-Br7 180°; C5-C6-O8-C9 168°; C6-O8-C9-C10 -124° | 5.91
- 5: C1-O2-C3-O4 0°; O2-C3-C5-C6 143°; C3-C5-C6-Br7 169°; C5-C6-O8-C9 -58°; C6-O8-C9-C10 -128°; O8 on C9 equatorial; C14 on C13 axial | 6.33

## COC(=O)C[C@@H](Br)O[C@@H]1CCC[C@H](C(F)(F)C(C)C)C1

- 1: C1-O2-C3-O4 -1°; O2-C3-C5-C6 152°; C3-C5-C6-Br7 170°; C5-C6-O8-C9 163°; C6-O8-C9-C10 -80°; O8 on C9 equatorial; C14 on C13 equatorial | 0.00
- 2: C1-O2-C3-O4 -2°; O2-C3-C5-C6 143°; C3-C5-C6-Br7 167°; C5-C6-O8-C9 -59°; C6-O8-C9-C10 -126°; O8 on C9 equatorial; C14 on C13 equatorial | 1.98
- 3: C1-O2-C3-O4 -1°; O2-C3-C5-C6 161°; C3-C5-C6-Br7 170°; C5-C6-O8-C9 141°; C6-O8-C9-C10 -165°; O8 on C9 equatorial; C14 on C13 equatorial | 2.40
- 4: C1-O2-C3-O4 2°; O2-C3-C5-C6 -50°; C3-C5-C6-Br7 172°; C5-C6-O8-C9 151°; C6-O8-C9-C10 50°; O8 on C9 equatorial; C14 on C13 equatorial | 3.56
- 5: C1-O2-C3-O4 -1°; O2-C3-C5-C6 -42°; C3-C5-C6-Br7 178°; C5-C6-O8-C9 148°; C6-O8-C9-C10 -164° | 5.26

## COC(=O)C[C@@H](Br)O[C@H]1CCC[C@@H](C(F)(F)C(C)C)C1

- 1: C1-O2-C3-O4 -1°; O2-C3-C5-C6 147°; C3-C5-C6-Br7 170°; C5-C6-O8-C9 159°; C6-O8-C9-C10 154°; O8 on C9 equatorial; C14 on C13 equatorial | 0.00
- 2: C1-O2-C3-O4 -2°; O2-C3-C5-C6 -46°; C3-C5-C6-Br7 178°; C5-C6-O8-C9 160°; C6-O8-C9-C10 156°; O8 on C9 equatorial; C14 on C13 equatorial | 0.94
- 3: C1-O2-C3-O4 -1°; O2-C3-C5-C6 -143°; C3-C5-C6-Br7 67°; C5-C6-O8-C9 147°; C6-O8-C9-C10 71°; O8 on C9 equatorial; C14 on C13 equatorial | 3.26
- 4: C1-O2-C3-O4 -1°; O2-C3-C5-C6 -141°; C3-C5-C6-Br7 67°; C5-C6-O8-C9 167°; C6-O8-C9-C10 155°; O8 on C9 equatorial; C14 on C13 equatorial | 3.70
- 5: C1-O2-C3-O4 -1°; O2-C3-C5-C6 154°; C3-C5-C6-Br7 169°; C5-C6-O8-C9 162°; C6-O8-C9-C10 154°; O8 on C9 equatorial; C14 on C13 equatorial | 3.95

## COC(=O)C[C@@H](Br)O[C@H]1CCC[C@H](C(F)(F)C(C)C)C1

- 1: C1-O2-C3-O4 -1°; O2-C3-C5-C6 144°; C3-C5-C6-Br7 172°; C5-C6-O8-C9 161°; C6-O8-C9-C10 154°; O8 on C9 axial; C14 on C13 equatorial | 0.00
- 2: C1-O2-C3-O4 -1°; O2-C3-C5-C6 -140°; C3-C5-C6-Br7 66°; C5-C6-O8-C9 147°; C6-O8-C9-C10 76°; O8 on C9 axial; C14 on C13 equatorial | 0.90
- 3: C1-O2-C3-O4 0°; O2-C3-C5-C6 -73°; C3-C5-C6-Br7 170°; C5-C6-O8-C9 154°; C6-O8-C9-C10 148°; O8 on C9 axial; C14 on C13 equatorial | 0.95
- 4: C1-O2-C3-O4 0°; O2-C3-C5-C6 126°; C3-C5-C6-Br7 170°; C5-C6-O8-C9 157°; C6-O8-C9-C10 145°; O8 on C9 axial; C14 on C13 equatorial | 2.35
- 5: C1-O2-C3-O4 -3°; O2-C3-C5-C6 -50°; C3-C5-C6-Br7 -51°; C5-C6-O8-C9 165°; C6-O8-C9-C10 157°; O8 on C9 axial; C14 on C13 equatorial | 2.63

## COC(=O)CC(C)(C)[C@@H]1CCNN1

- 1: C1-O2-C3-O4 9°; O2-C3-C5-C6 78°; C3-C5-C6-C7 -73°; C5-C6-C9-C10 58°; hydrogen bond N12-H···O4 2.13 Å | 0.00
- 2: C1-O2-C3-O4 1°; O2-C3-C5-C6 102°; C3-C5-C6-C7 67°; C5-C6-C9-C10 -176° | 2.55
- 3: C1-O2-C3-O4 -1°; O2-C3-C5-C6 -96°; C3-C5-C6-C7 58°; C5-C6-C9-C10 -58° | 2.94
- 4: C1-O2-C3-O4 1°; O2-C3-C5-C6 106°; C3-C5-C6-C7 -51°; C5-C6-C9-C10 -63° | 4.51
- 5: C1-O2-C3-O4 0°; O2-C3-C5-C6 -86°; C3-C5-C6-C7 -48°; C5-C6-C9-C10 -53° | 5.07

## COC(=O)CC(C)(C)[C@@H]1N[C@@H](S(C)(=O)=O)[C@@H](Cl)[C@@H](Br)S1

- 1: C1-O2-C3-O4 -6°; O2-C3-C5-C6 -105°; C3-C5-C6-C7 173°; C5-C6-C9-N10 -69°; N10-C11-S12-C13 -82°; C6 on C9 axial; S12 on C11 equatorial; Cl17 on C16 axial; Br19 on C18 equatorial | 0.00
- 2: C1-O2-C3-O4 -1°; O2-C3-C5-C6 -114°; C3-C5-C6-C7 -179°; C5-C6-C9-N10 -63°; N10-C11-S12-C13 -68° | 3.53
- 3: C1-O2-C3-O4 -1°; O2-C3-C5-C6 -107°; C3-C5-C6-C7 49°; C5-C6-C9-N10 -70°; N10-C11-S12-C13 71° | 4.62
- 4: C1-O2-C3-O4 2°; O2-C3-C5-C6 91°; C3-C5-C6-C7 -59°; C5-C6-C9-N10 -69°; N10-C11-S12-C13 50°; C6 on C9 axial; S12 on C11 equatorial; Cl17 on C16 axial; Br19 on C18 equatorial; hydrogen bond N10-H···O4 1.99 Å | 5.46
- 5: C1-O2-C3-O4 0°; O2-C3-C5-C6 148°; C3-C5-C6-C7 57°; C5-C6-C9-N10 56°; N10-C11-S12-C13 57°; hydrogen bond N10-H···O4 2.19 Å | 5.82